Isomers, computed (gas phase, 298.15 K)

C6H5NO2 (±1.7 kJ/mol):

| isomer | ΔH relative to the lowest isomer listed (kJ/mol) |
| --- | --- |
| C#Cc1cc(OC)no1 | 287 |
| C#C/N=C/C=C/C(=O)O | 160 |
| COc1cocc1C#N | 92 |
| C=Cc1coc(C=O)n1 | 58 |
| C=C(/C=C/C#N)C(=O)O | 0 |

C14H9FO (±3 kJ/mol):

| isomer | ΔH relative to the lowest isomer listed (kJ/mol) |
| --- | --- |
| Fc1cc2ccc(-c3ccccc3)cc2o1 | 18 |
| Fc1ccc2cc(-c3ccccc3)oc2c1 | 0 |

C10H13NO (±0.9 kJ/mol):

| isomer | ΔH relative to the lowest isomer listed (kJ/mol) |
| --- | --- |
| NCC/C=C\c1cccc(O)c1 | 7 |
| NCC/C=C/c1cccc(O)c1 | 0 |

C5H9ClO2 (±1.5 kJ/mol):

| isomer | ΔH relative to the lowest isomer listed (kJ/mol) |
| --- | --- |
| O[C@@H](CCCl)[C@@H]1CO1 | 139 |
| O[C@@H](CCl)C[C@H]1CO1 | 138 |
| COCC(=O)CCCl | 88 |
| O=C(CCl)CCCO | 46 |
| CC(=O)C[C@@H](O)CCl | 12 |
| CC(=O)CC[C@@H](O)Cl | 0 |

C4H7NO (±1.2 kJ/mol):

| isomer | ΔH relative to the lowest isomer listed (kJ/mol) |
| --- | --- |
| C=C(C)/C=N/O | 200 |
| [C-]#[N+]CCOC | 185 |
| C[N@@]1C[C@@H]1C=O | 169 |
| C=C(N)[C@@H]1CO1 | 166 |
| CC(=N)[C@@H]1CO1 | 156 |
| O=C[C@@H]1CCN1 | 146 |
| CO/C=C/C=N | 139 |
| NCCC=C=O | 109 |
| CC(=O)CC=N | 57 |
| C[C@@H]1CNC1=O | 36 |
| carbamoylcyclopropane, NC(=O)C1CC1 | 27 |
| C=C(C)C(N)=O | 0 |

C15H15BrClFN2O2S (±1.4 kJ/mol):

| isomer | ΔH relative to the lowest isomer listed (kJ/mol) |
| --- | --- |
| CN(C)[C@@]1(F)[C@H](NS(=O)(=O)c2ccc3ccccc3c2)[C@@]1(Cl)Br | 6 |
| CN(C)[C@@]1(F)[C@H](NS(=O)(=O)c2ccc3ccccc3c2)[C@]1(Cl)Br | 4 |
| CN(C)[C@@]1(F)[C@@H](NS(=O)(=O)c2ccc3ccccc3c2)[C@]1(Cl)Br | 2 |
| CN(C)[C@@]1(F)[C@@H](NS(=O)(=O)c2ccc3ccccc3c2)[C@@]1(Cl)Br | 0 |

C11H18ClF3 (±1 kJ/mol):

| isomer | ΔH relative to the lowest isomer listed (kJ/mol) |
| --- | --- |
| CC(C)(CF)[C@H]1CC[C@@H](C(F)(F)Cl)CC1 | 14 |
| CC(C)(CF)[C@H]1CC[C@H](C(F)(F)Cl)CC1 | 0 |

C11H13F3N2 (±1.1 kJ/mol):

| isomer | ΔH relative to the lowest isomer listed (kJ/mol) |
| --- | --- |
| CN(C)[C@@H]1N[C@@H]1c1ccc(C(F)(F)F)cc1 | 2 |
| CN(C)[C@@H]1N[C@H]1c1ccc(C(F)(F)F)cc1 | 0 |